## Electron affinities of radicals, computed (gas phase, 298.15 K, from a machine-learned potential, ±0.5 kcal/mol)

radical: anion, electron affinity (kcal/mol)
- COC(=O)[CH]C=CC(C)(C)C: COC(=O)[CH-]C=CC(C)(C)C, 37.8